# Calculated conformers of CC(=O)[C@@H]1CCC[C@@H]1N[C@H]1NCCC[C@@H]2NCN[C@H]2O1 (gas phase, atoms numbered as in the SMILES, hydrogens last, from a machine-learned potential, ±0.004 eV)

conformer: shape | relative energy (eV)
- 1: C1-C2-C4-C5 -96°; C7-C8-N9-C10 -80°; C8-N9-C10-N11 159° | 0.000
- 2: C1-C2-C4-C5 10°; C7-C8-N9-C10 99°; C8-N9-C10-N11 177° | 0.025
- 3: C1-C2-C4-C5 31°; C7-C8-N9-C10 128°; C8-N9-C10-N11 69° | 0.031
- 4: C1-C2-C4-C5 -93°; C7-C8-N9-C10 68°; C8-N9-C10-N11 66° | 0.062
- 5: C1-C2-C4-C5 -52°; C7-C8-N9-C10 64°; C8-N9-C10-N11 -89°; hydrogen bond N9-H···O3 2.13 Å | 0.068